## Bond lengths and angles, computed (isolated molecules, atoms numbered as in the SMILES, hydrogens last)

### CCC(=O)[C@H]1CC[C@H]2SCC[C@@]21C

{"bond": "C1-C2", "length_angstrom": 1.517}
{"bond": "C2-C3", "length_angstrom": 1.513}
{"bond": "C3=O4", "length_angstrom": 1.212}
{"bond": "C3-C5", "length_angstrom": 1.516}
{"bond": "C5-C6", "length_angstrom": 1.552}
{"bond": "C6-C7", "length_angstrom": 1.555}
{"bond": "C7-C8", "length_angstrom": 1.515}
{"bond": "C8-S9", "length_angstrom": 1.806}
{"bond": "S9-C10", "length_angstrom": 1.844}
{"bond": "C10-C11", "length_angstrom": 1.543}
{"bond": "C11-C12", "length_angstrom": 1.523}
{"bond": "C12-C13", "length_angstrom": 1.530}
{"bond": "C12-C5", "length_angstrom": 1.550}
{"bond": "C12-C8", "length_angstrom": 1.530}

{"angle": "C1-C2-C3", "value_degrees": 113.3}
{"angle": "C2-C3-O4", "value_degrees": 121.6}
{"angle": "C2-C3-C5", "value_degrees": 116.1}
{"angle": "O4-C3-C5", "value_degrees": 122.3}
{"angle": "C3-C5-C6", "value_degrees": 114.1}
{"angle": "C3-C5-C12", "value_degrees": 113.2}
{"angle": "C6-C5-C12", "value_degrees": 103.2}
{"angle": "C5-C6-C7", "value_degrees": 107.1}
{"angle": "C6-C7-C8", "value_degrees": 101.2}
{"angle": "C7-C8-S9", "value_degrees": 124.2}
{"angle": "C7-C8-C12", "value_degrees": 104.4}
{"angle": "S9-C8-C12", "value_degrees": 106.2}
{"angle": "C8-S9-C10", "value_degrees": 91.0}
{"angle": "S9-C10-C11", "value_degrees": 108.2}

### CCC(=O)[C@H]1CC[C@@H]2SCC[C@]21C

{"bond": "C1-C2", "length_angstrom": 1.516}
{"bond": "C2-C3", "length_angstrom": 1.512}
{"bond": "C3=O4", "length_angstrom": 1.213}
{"bond": "C3-C5", "length_angstrom": 1.514}
{"bond": "C5-C6", "length_angstrom": 1.557}
{"bond": "C6-C7", "length_angstrom": 1.553}
{"bond": "C7-C8", "length_angstrom": 1.514}
{"bond": "C8-S9", "length_angstrom": 1.806}
{"bond": "S9-C10", "length_angstrom": 1.844}
{"bond": "C10-C11", "length_angstrom": 1.543}
{"bond": "C11-C12", "length_angstrom": 1.526}
{"bond": "C12-C13", "length_angstrom": 1.530}
{"bond": "C12-C5", "length_angstrom": 1.554}
{"bond": "C12-C8", "length_angstrom": 1.529}

{"angle": "C1-C2-C3", "value_degrees": 113.5}
{"angle": "C2-C3-O4", "value_degrees": 121.7}
{"angle": "C2-C3-C5", "value_degrees": 115.9}
{"angle": "O4-C3-C5", "value_degrees": 122.3}
{"angle": "C3-C5-C6", "value_degrees": 113.3}
{"angle": "C3-C5-C12", "value_degrees": 110.7}
{"angle": "C6-C5-C12", "value_degrees": 103.4}
{"angle": "C5-C6-C7", "value_degrees": 107.6}
{"angle": "C6-C7-C8", "value_degrees": 100.9}
{"angle": "C7-C8-S9", "value_degrees": 124.0}
{"angle": "C7-C8-C12", "value_degrees": 104.3}
{"angle": "S9-C8-C12", "value_degrees": 105.8}
{"angle": "C8-S9-C10", "value_degrees": 91.1}
{"angle": "S9-C10-C11", "value_degrees": 108.2}

### CCC(=O)[C@H]1CC[C@@H]2SCC[C@@]21C

{"bond": "C1-C2", "length_angstrom": 1.517}
{"bond": "C2-C3", "length_angstrom": 1.513}
{"bond": "C3=O4", "length_angstrom": 1.212}
{"bond": "C3-C5", "length_angstrom": 1.516}
{"bond": "C5-C6", "length_angstrom": 1.538}
{"bond": "C6-C7", "length_angstrom": 1.525}
{"bond": "C7-C8", "length_angstrom": 1.522}
{"bond": "C8-S9", "length_angstrom": 1.831}
{"bond": "S9-C10", "length_angstrom": 1.817}
{"bond": "C10-C11", "length_angstrom": 1.520}
{"bond": "C11-C12", "length_angstrom": 1.528}
{"bond": "C12-C13", "length_angstrom": 1.528}
{"bond": "C12-C5", "length_angstrom": 1.579}
{"bond": "C12-C8", "length_angstrom": 1.547}

{"angle": "C1-C2-C3", "value_degrees": 113.4}
{"angle": "C2-C3-O4", "value_degrees": 121.7}
{"angle": "C2-C3-C5", "value_degrees": 116.2}
{"angle": "O4-C3-C5", "value_degrees": 122.1}
{"angle": "C3-C5-C6", "value_degrees": 112.7}
{"angle": "C3-C5-C12", "value_degrees": 111.1}
{"angle": "C6-C5-C12", "value_degrees": 106.8}
{"angle": "C5-C6-C7", "value_degrees": 105.0}
{"angle": "C6-C7-C8", "value_degrees": 103.5}
{"angle": "C7-C8-S9", "value_degrees": 112.9}
{"angle": "C7-C8-C12", "value_degrees": 105.1}
{"angle": "S9-C8-C12", "value_degrees": 107.1}
{"angle": "C8-S9-C10", "value_degrees": 94.7}
{"angle": "S9-C10-C11", "value_degrees": 105.2}

### CCC(=O)[C@H]1CCN[C@H](S(N)(=O)=O)CC1

{"bond": "C1-C2", "length_angstrom": 1.516}
{"bond": "C2-C3", "length_angstrom": 1.511}
{"bond": "C3=O4", "length_angstrom": 1.212}
{"bond": "C3-C5", "length_angstrom": 1.521}
{"bond": "C5-C6", "length_angstrom": 1.525}
{"bond": "C6-C7", "length_angstrom": 1.523}
{"bond": "C7-N8", "length_angstrom": 1.463}
{"bond": "N8-C9", "length_angstrom": 1.428}
{"bond": "C9-S10", "length_angstrom": 1.814}
{"bond": "S10-N11", "length_angstrom": 1.654}
{"bond": "S10=O12", "length_angstrom": 1.433}
{"bond": "S10=O13", "length_angstrom": 1.432}
{"bond": "C9-C14", "length_angstrom": 1.526}
{"bond": "C14-C15", "length_angstrom": 1.530}
{"bond": "C15-C5", "length_angstrom": 1.538}

{"angle": "C1-C2-C3", "value_degrees": 113.5}
{"angle": "C2-C3-O4", "value_degrees": 122.1}
{"angle": "C2-C3-C5", "value_degrees": 116.5}
{"angle": "O4-C3-C5", "value_degrees": 121.4}
{"angle": "C3-C5-C6", "value_degrees": 110.3}
{"angle": "C3-C5-C15", "value_degrees": 107.3}
{"angle": "C6-C5-C15", "value_degrees": 114.5}
{"angle": "C5-C6-C7", "value_degrees": 114.5}
{"angle": "C6-C7-N8", "value_degrees": 111.0}
{"angle": "C7-N8-C9", "value_degrees": 119.0}
{"angle": "N8-C9-S10", "value_degrees": 113.2}
{"angle": "N8-C9-C14", "value_degrees": 113.9}
{"angle": "S10-C9-C14", "value_degrees": 107.1}
{"angle": "C9-S10-N11", "value_degrees": 101.7}

### CCC(=O)[C@H]1CCN[C@@H](S(N)(=O)=O)CC1

{"bond": "C1-C2", "length_angstrom": 1.518}
{"bond": "C2-C3", "length_angstrom": 1.515}
{"bond": "C3=O4", "length_angstrom": 1.212}
{"bond": "C3-C5", "length_angstrom": 1.526}
{"bond": "C5-C6", "length_angstrom": 1.525}
{"bond": "C6-C7", "length_angstrom": 1.524}
{"bond": "C7-N8", "length_angstrom": 1.467}
{"bond": "N8-C9", "length_angstrom": 1.429}
{"bond": "C9-S10", "length_angstrom": 1.813}
{"bond": "S10-N11", "length_angstrom": 1.655}
{"bond": "S10=O12", "length_angstrom": 1.432}
{"bond": "S10=O13", "length_angstrom": 1.432}
{"bond": "C9-C14", "length_angstrom": 1.526}
{"bond": "C14-C15", "length_angstrom": 1.533}
{"bond": "C15-C5", "length_angstrom": 1.537}

{"angle": "C1-C2-C3", "value_degrees": 112.8}
{"angle": "C2-C3-O4", "value_degrees": 121.0}
{"angle": "C2-C3-C5", "value_degrees": 117.4}
{"angle": "O4-C3-C5", "value_degrees": 121.6}
{"angle": "C3-C5-C6", "value_degrees": 111.5}
{"angle": "C3-C5-C15", "value_degrees": 111.1}
{"angle": "C6-C5-C15", "value_degrees": 114.2}
{"angle": "C5-C6-C7", "value_degrees": 115.0}
{"angle": "C6-C7-N8", "value_degrees": 111.0}
{"angle": "C7-N8-C9", "value_degrees": 118.8}
{"angle": "N8-C9-S10", "value_degrees": 113.6}
{"angle": "N8-C9-C14", "value_degrees": 113.7}
{"angle": "S10-C9-C14", "value_degrees": 107.1}
{"angle": "C9-S10-N11", "value_degrees": 101.7}

### CCC(=O)[C@H]1CNC[C@@](Cc2ccc3nnsc3c2)(OC)C1

{"bond": "C1-C2", "length_angstrom": 1.516}
{"bond": "C2-C3", "length_angstrom": 1.511}
{"bond": "C3=O4", "length_angstrom": 1.212}
{"bond": "C3-C5", "length_angstrom": 1.517}
{"bond": "C5-C6", "length_angstrom": 1.529}
{"bond": "C6-N7", "length_angstrom": 1.457}
{"bond": "N7-C8", "length_angstrom": 1.455}
{"bond": "C8-C9", "length_angstrom": 1.537}
{"bond": "C9-C10", "length_angstrom": 1.537}
{"bond": "C10-C11", "length_angstrom": 1.505}
{"bond": "C11:C12", "length_angstrom": 1.414}
{"bond": "C12:C13", "length_angstrom": 1.378}
{"bond": "C13:C14", "length_angstrom": 1.399}
{"bond": "C14:N15", "length_angstrom": 1.381}
{"bond": "N15:N16", "length_angstrom": 1.268}
{"bond": "N16:S17", "length_angstrom": 1.719}
{"bond": "S17:C18", "length_angstrom": 1.708}
{"bond": "C18:C19", "length_angstrom": 1.400}
{"bond": "C9-O20", "length_angstrom": 1.431}
{"bond": "O20-C21", "length_angstrom": 1.415}
{"bond": "C9-C22", "length_angstrom": 1.527}
{"bond": "C22-C5", "length_angstrom": 1.535}
{"bond": "C19:C11", "length_angstrom": 1.387}
{"bond": "C18:C14", "length_angstrom": 1.403}

{"angle": "C1-C2-C3", "value_degrees": 113.5}
{"angle": "C2-C3-O4", "value_degrees": 122.4}
{"angle": "C2-C3-C5", "value_degrees": 116.4}
{"angle": "O4-C3-C5", "value_degrees": 121.2}
{"angle": "C3-C5-C6", "value_degrees": 112.3}
{"angle": "C3-C5-C22", "value_degrees": 107.9}
{"angle": "C6-C5-C22", "value_degrees": 109.1}
{"angle": "C5-C6-N7", "value_degrees": 113.3}
{"angle": "C6-N7-C8", "value_degrees": 112.5}
{"angle": "N7-C8-C9", "value_degrees": 115.1}
{"angle": "C8-C9-C10", "value_degrees": 109.5}
{"angle": "C8-C9-O20", "value_degrees": 109.4}
{"angle": "C8-C9-C22", "value_degrees": 109.4}
{"angle": "C10-C9-O20", "value_degrees": 103.6}